## Reaction enthalpies from bond strengths, calculated (isolated molecules, 298.15 K, bond dissociation enthalpies in kJ/mol, machine-learned potential, ±2 kJ/mol)

CC(=O)c1nnc[nH]1 + N -> CC(N)=O + c1nnc[nH]1; broken C-C in CC(=O)c1nnc[nH]1 448.5, N-H in N 448.6; formed C-N in CC(N)=O 410.2, C-H in c1nnc[nH]1 497.0; ΔH 897.1 - 907.2 = -10.1 kJ/mol

CC(=O)OCC=CCN + ClCl -> CC(=O)OCl + NCC=CCCl; broken O-C in CC(=O)OCC=CCN 309.4, Cl-Cl in ClCl 242.0; formed O-Cl in CC(=O)OCl 196.7, C-Cl in NCC=CCCl 292.1; ΔH 551.4 - 488.8 = 62.6 kJ/mol

C#CCC=CC(=O)CC + OO -> C#CCC=CC(=O)CCO + O; broken C-H in C#CCC=CC(=O)CC 424.8, O-O in OO 209.5; formed C-O in C#CCC=CC(=O)CCO 402.5, H-O in O 496.4; ΔH 634.3 - 898.9 = -264.6 kJ/mol